# Calculated geometry (isolated molecules, Å, at the energy minimum)

28
C11H13NO3
C -1.03 -1.13 0.84
O 2.69 2.21 1.30
C 2.09 1.52 2.08
C -0.67 -1.06 2.18
H -0.61 -0.97 -4.03
C -1.61 -0.76 -3.63
N -0.66 -0.32 -1.46
C 1.00 0.58 1.69
C 0.65 0.53 0.35
C -2.66 -1.58 -4.36
C 3.38 2.38 3.80
C 0.33 -0.21 2.62
O -2.34 -1.86 -1.62
H -2.48 -2.65 -4.23
C -1.59 -1.05 -2.14
H -0.10 0.31 -2.01
H 1.19 1.16 -0.35
H -2.64 -1.35 -5.43
H -1.82 -1.79 0.51
H 0.61 -0.17 3.67
H 3.12 3.41 3.57
H 4.31 2.13 3.30
H 3.48 2.25 4.88
H -1.78 0.30 -3.77
O 2.34 1.50 3.39
H -1.19 -1.69 2.89
H -3.65 -1.37 -3.97
C -0.36 -0.32 -0.08

Structure: CCC(=O)Nc1cccc(C(=O)OC)c1